# Bond lengths and angles (calculated, gas phase, atoms numbered as in the SMILES, hydrogens last)

## C#C[C@@H]1CC[C@@H]2CC[C@@H]2N1

bond: length (Å)
C1#C2: 1.205
C2-C3: 1.463
C3-C4: 1.528
C4-C5: 1.525
C5-C6: 1.518
C6-C7: 1.547
C7-C8: 1.547
C8-C9: 1.542
C9-N10: 1.457
N10-C3: 1.462
C9-C6: 1.547
C1-H11: 1.061
C3-H12: 1.103
C4-H13: 1.091
C4-H14: 1.090
C5-H15: 1.092
C5-H16: 1.094
C6-H17: 1.091
C7-H18: 1.088
C7-H19: 1.088
C8-H20: 1.087
C8-H21: 1.089
C9-H22: 1.096
N10-H23: 1.011

angle: value (degrees)
C1-C2-C3: 179.7
C2-C3-C4: 111.7
C2-C3-N10: 109.5
C4-C3-N10: 107.8
C3-C4-C5: 109.6
C4-C5-C6: 112.5
C5-C6-C7: 122.5
C5-C6-C9: 118.0
C7-C6-C9: 87.9
C6-C7-C8: 87.5
C7-C8-C9: 88.1
C8-C9-N10: 109.3
C8-C9-C6: 87.7
N10-C9-C6: 109.6

## C#C[C@@H]1CC[C@@H]2CC[C@H]2N1

bond: length (Å)
C1#C2: 1.207
C2-C3: 1.476
C3-C4: 1.545
C4-C5: 1.539
C5-C6: 1.509
C6-C7: 1.545
C7-C8: 1.563
C8-C9: 1.537
C9-N10: 1.448
N10-C3: 1.480
C9-C6: 1.516
C1-H11: 1.062
C3-H12: 1.091
C4-H13: 1.090
C4-H14: 1.092
C5-H15: 1.093
C5-H16: 1.091
C6-H17: 1.095
C7-H18: 1.090
C7-H19: 1.087
C8-H20: 1.089
C8-H21: 1.087
C9-H22: 1.101
N10-H23: 1.014

angle: value (degrees)
C1-C2-C3: 178.7
C2-C3-C4: 110.3
C2-C3-N10: 112.4
C4-C3-N10: 111.8
C3-C4-C5: 114.3
C4-C5-C6: 104.1
C5-C6-C7: 132.9
C5-C6-C9: 111.4
C7-C6-C9: 87.0
C6-C7-C8: 86.1
C7-C8-C9: 85.7
C8-C9-N10: 127.6
C8-C9-C6: 88.0
N10-C9-C6: 111.7

## C#C[C@@H]1CC[C@H]2CC[C@@H]2N1

bond: length (Å)
C1#C2: 1.205
C2-C3: 1.463
C3-C4: 1.545
C4-C5: 1.539
C5-C6: 1.509
C6-C7: 1.545
C7-C8: 1.562
C8-C9: 1.537
C9-N10: 1.445
N10-C3: 1.478
C9-C6: 1.516
C1-H11: 1.061
C3-H12: 1.102
C4-H13: 1.090
C4-H14: 1.092
C5-H15: 1.091
C5-H16: 1.093
C6-H17: 1.094
C7-H18: 1.090
C7-H19: 1.086
C8-H20: 1.087
C8-H21: 1.089
C9-H22: 1.104
N10-H23: 1.014

angle: value (degrees)
C1-C2-C3: 179.4
C2-C3-C4: 110.3
C2-C3-N10: 109.9
C4-C3-N10: 111.8
C3-C4-C5: 113.5
C4-C5-C6: 104.4
C5-C6-C7: 132.8
C5-C6-C9: 111.5
C7-C6-C9: 87.1
C6-C7-C8: 86.1
C7-C8-C9: 85.8
C8-C9-N10: 127.9
C8-C9-C6: 88.0
N10-C9-C6: 111.6